# Isomers (computed, gas phase, 298.15 K)

## C7H15N2O2P (±2 kJ/mol)

isomer: enthalpy above the lowest of these (kJ/mol)
- CP(C)CNC(=O)[C@H](N)[C@H]1CO1: 0.0
- C[P@](C/C=N/O)N1CCC[C@H]1O: 62.6

## C7H9NO2 (±1.9 kJ/mol)

- C=C[C@H]1CCC=C1[N+](=O)[O-]: 389.0
- C#CCC[C@](O)(C#N)OC: 264.0
- C#CN1CCO[C@H](C=O)C1: 318.9
- CCc1ccc(C(N)=O)o1: 9.5
- CC#C[C@H](O)[C@@H](O)CC#N: 219.6
- C#CC[C@](O)(C#N)CCO: 238.0
- NC(=O)[C@H]1CC=CC(=O)C1: 0.0
- COc1cccc(OC)n1: 70.8
- CC#C[C@H](O)/C=C/C(N)=O: 200.5
- OCc1cc(C2CC2)on1: 258.2
- C=C/C=C/C(=O)NC(C)=O: 44.8
- COC(=O)c1[nH]ccc1C: 3.1

## C10H20N2O (±1 kJ/mol)

- CC(=O)N[C@@H]1CC[C@@H](N(C)C)CC1: 1.1
- CC(=O)N[C@@H]1CC[C@H](N(C)C)CC1: 0.0

## C6H7NO3 (±0.8 kJ/mol)

- N#CC[C@H]1O[C@H]1CC(=O)O: 5.4
- N#CC[C@H]1O[C@@H]1CC(=O)O: 0.0

## C8H12O4 (±2 kJ/mol)

- C=CCCC(=O)OCCC(=O)O: 0.0
- O=C(O)COC(=O)CC1CCC1: 28.1
- C=CCCOC(=O)CC(=O)OC: 54.3
- C=C(C)CC(=O)OCOC(C)=O: 18.3

## C6H9BO3 (±1.9 kJ/mol)

- C=C(C)CC(=C=O)B(O)O: 0.0
- C#CC/C=C(\O)CB(O)O: 117.7

## C10H12O3S (±3 kJ/mol)

- COc1ccc(/C=C/S(C)(=O)=O)cc1: 98.9
- C=Cc1cccc(OCS(C)(=O)=O)c1: 110.2
- Cc1cccc(C(=O)CS(C)(=O)=O)c1: 0.0

## C13H14N2O3 (±1.2 kJ/mol)

- CC(=O)N/C=C\[C@H]1C[C@@H]1c1ccc([N+](=O)[O-])cc1: 0.0
- CC(=O)N/C=C/[C@H]1C[C@@H]1c1ccc([N+](=O)[O-])cc1: 4.8
- CC(=O)N/C=C\[C@H]1C[C@H]1c1ccc([N+](=O)[O-])cc1: 3.1
- CC(=O)N/C=C/[C@H]1C[C@H]1c1ccc([N+](=O)[O-])cc1: 8.1